Computed bond dissociation enthalpy by substituent (gas phase, 298.15 K, machine-learned potential, ±2 kJ/mol)

{"substituent": "trifluoromethyl", "molecule": "CS(=O)(=O)CC(=O)NCC(F)(F)F", "product": "CS(=O)(=O)[CH]C(=O)NCC(F)(F)F + [H]", "bond_dissociation_enthalpy_kj_per_mol": 419.9}
{"substituent": "tert-butyl", "molecule": "CC(C)(C)CNC(=O)CS(C)(=O)=O", "product": "CC(C)(C)CNC(=O)[CH]S(C)(=O)=O + [H]", "bond_dissociation_enthalpy_kj_per_mol": 418.3}
{"substituent": "ethyl", "molecule": "CCCNC(=O)CS(C)(=O)=O", "product": "CCCNC(=O)[CH]S(C)(=O)=O + [H]", "bond_dissociation_enthalpy_kj_per_mol": 420.2}
{"substituent": "H", "molecule": "CNC(=O)CS(C)(=O)=O", "product": "CNC(=O)[CH]S(C)(=O)=O + [H]", "bond_dissociation_enthalpy_kj_per_mol": 418.0}
{"substituent": "cyclopropyl", "molecule": "CS(=O)(=O)CC(=O)NCC1CC1", "product": "CS(=O)(=O)[CH]C(=O)NCC1CC1 + [H]", "bond_dissociation_enthalpy_kj_per_mol": 421.2}

{"substituent": "difluoromethyl", "molecule": "C=COCC(=C)C(F)F", "product": "[CH]=COCC(=C)C(F)F + [H]", "bond_dissociation_enthalpy_kj_per_mol": 471.3}
{"substituent": "4-(trifluoromethyl)phenyl", "molecule": "C=COCC(=C)c1ccc(C(F)(F)F)cc1", "product": "[CH]=COCC(=C)c1ccc(C(F)(F)F)cc1 + [H]", "bond_dissociation_enthalpy_kj_per_mol": 471.7}
{"substituent": "methylthio", "molecule": "C=COCC(=C)SC", "product": "[CH]=COCC(=C)SC + [H]", "bond_dissociation_enthalpy_kj_per_mol": 470.9}
{"substituent": "2-furyl", "molecule": "C=COCC(=C)c1ccco1", "product": "[CH]=COCC(=C)c1ccco1 + [H]", "bond_dissociation_enthalpy_kj_per_mol": 476.3}
{"substituent": "methylsulfinyl", "molecule": "C=COCC(=C)S(C)=O", "product": "[CH]=COCC(=C)S(C)=O + [H]", "bond_dissociation_enthalpy_kj_per_mol": 471.8}

{"substituent": "mercapto", "molecule": "CCNc1cccc(S)c1", "product": "[CH2]C + [NH]c1cccc(S)c1", "bond_dissociation_enthalpy_kj_per_mol": 307.5}
{"substituent": "methoxycarbonyl", "molecule": "CCNc1cccc(C(=O)OC)c1", "product": "[CH2]C + COC(=O)c1cccc([NH])c1", "bond_dissociation_enthalpy_kj_per_mol": 309.6}
{"substituent": "benzyl", "molecule": "CCNc1cccc(Cc2ccccc2)c1", "product": "[CH2]C + [NH]c1cccc(Cc2ccccc2)c1", "bond_dissociation_enthalpy_kj_per_mol": 304.9}
{"substituent": "hydroxy", "molecule": "CCNc1cccc(O)c1", "product": "[CH2]C + [NH]c1cccc(O)c1", "bond_dissociation_enthalpy_kj_per_mol": 305.5}
{"substituent": "trifluoromethyl", "molecule": "CCNc1cccc(C(F)(F)F)c1", "product": "[CH2]C + [NH]c1cccc(C(F)(F)F)c1", "bond_dissociation_enthalpy_kj_per_mol": 312.5}